## Bonds broken and formed, calculated (gas phase, 298.15 K, bond dissociation enthalpies in kJ/mol, machine-learned potential, ±2 kJ/mol)

CS(=O)(=O)C(N)C(=O)OC[N+](=O)[O-] + Cl -> NC(C(=O)OC[N+](=O)[O-])S(=O)(=O)CCl + [H][H]; broken C-H in CS(=O)(=O)C(N)C(=O)OC[N+](=O)[O-] 438.2, Cl-H in Cl 431.1; formed C-Cl in NC(C(=O)OC[N+](=O)[O-])S(=O)(=O)CCl 339.4, H-H in [H][H] 435.4; ΔH 869.3 - 774.8 = 94.5 kJ/mol

CS(=O)(=O)c1cccc(C(=O)C[N+](=O)[O-])c1 + C -> CS(C)(=O)=O + O=C(C[N+](=O)[O-])c1ccccc1; broken S-C in CS(=O)(=O)c1cccc(C(=O)C[N+](=O)[O-])c1 345.8, C-H in C 438.0; formed S-C in CS(C)(=O)=O 302.3, C-H in O=C(C[N+](=O)[O-])c1ccccc1 473.9; ΔH 783.8 - 776.2 = 7.6 kJ/mol

CSc1cc(OC(C)=O)cc(C(=O)O)c1 + [H][H] -> CC=O + CSc1cc(O)cc(C(=O)O)c1; broken C-O in CSc1cc(OC(C)=O)cc(C(=O)O)c1 322.3, H-H in [H][H] 435.4; formed C-H in CC=O 372.9, O-H in CSc1cc(O)cc(C(=O)O)c1 372.1; ΔH 757.7 - 745.0 = 12.7 kJ/mol

C=CCC=COCC=C + O -> C=CCC=COO + C=CC; broken O-C in C=CCC=COCC=C 197.1, O-H in O 496.4; formed O-O in C=CCC=COO 76.4, C-H in C=CC 365.6; ΔH 693.5 - 442.0 = 251.5 kJ/mol